## Electron affinities of radicals (calculated, isolated molecules, 298.15 K, ±0.5 kcal/mol)

| radical | anion | electron affinity (kcal/mol) |
| --- | --- | --- |
| CN(CC[NH])C(=O)CC#N | CN(CC[NH-])C(=O)CC#N | 40.3 |
| CN(CCN)C(=O)[CH]C#N | CN(CCN)C(=O)[CH-]C#N | 62.1 |